Bond lengths and angles of CO[C@@H]1[C@@H](N)[C@@H]1CCO (computed, gas phase, atoms numbered as in the SMILES, hydrogens last)

bond    length (Å)
C1-O2   1.415
O2-C3   1.394
C3-C4   1.501
C4-N5   1.436
C4-C6   1.510
C6-C7   1.510
C7-C8   1.522
C8-O9   1.415
C6-C3   1.495
C1-H10  1.085
C1-H11  1.092
C1-H12  1.092
C3-H13  1.085
C4-H14  1.087
N5-H15  1.011
N5-H16  1.011
C6-H17  1.083
C7-H18  1.091
C7-H19  1.093
C8-H20  1.090
C8-H21  1.096
O9-H22  0.964

angle     value (degrees)
C1-O2-C3  112.0
O2-C3-C4  119.1
O2-C3-C6  116.6
C4-C3-C6  60.5
C3-C4-N5  117.2
C3-C4-C6  59.6
N5-C4-C6  117.3
C4-C6-C7  120.7
C4-C6-C3  59.9
C7-C6-C3  121.6
C6-C7-C8  113.1
C7-C8-O9  113.5